Proton affinities of CC(=O)NN1CC1CC(=O)O, computed (gas phase, 298.15 K, ±0.5 kcal/mol)

ion formed	atom	proton affinity (kcal/mol)
CC(=O)N[NH+]1CC1CC(=O)O	N	224.0
CC(=[OH+])NN1CC1CC(=O)O	O	219.6